Enthalpies of homolysis (calculated, gas phase, 298.15 K, some bonds left out, ±0.7 kcal/mol):

CN(Cc1cncnc1)c1nsc(SC2CC(CN)C2(C)NN)n1:

bond	radicals formed	enthalpy of homolysis (kcal/mol)
N-N	CN(Cc1cncnc1)c1nsc(SC2CC(CN)C2(C)[NH])n1 + amino radical ([NH2])	64.9
C-N	C[N]c1nsc(SC2CC(CN)C2(C)NN)n1 + [CH2]c1cncnc1	68.7
C-N	C[C]1C(CN)CC1Sc1nc(N(C)Cc2cncnc2)ns1 + [NH]N	72.5
C-S	CN(Cc1cncnc1)c1nsc([S])n1 + CC1(NN)[CH]CC1CN	74.7
C-N	methyl radical ([CH3]) + CC1(NN)C(CN)CC1Sc1nc([N]Cc2cncnc2)ns1	77.1
N-H	CN(Cc1cncnc1)c1nsc(SC2CC(CN)C2(C)[N]N)n1 + hydrogen atom ([H])	78.7
N-H	CN(Cc1cncnc1)c1nsc(SC2CC(CN)C2(C)N[NH])n1 + hydrogen atom ([H])	81.4
C-H	CN([CH]c1cncnc1)c1nsc(SC2CC(CN)C2(C)NN)n1 + hydrogen atom ([H])	84.9
C-C	CN(Cc1cncnc1)c1nsc(SC2C[CH]C2(C)NN)n1 + [CH2]N	85.4
C-N	[CH2]C1CC(Sc2nc(N(C)Cc3cncnc3)ns2)C1(C)NN + amino radical ([NH2])	86.2
C-C	CN(Cc1cncnc1)c1nsc(SC2CC(CN)[C]2NN)n1 + methyl radical ([CH3])	86.5
C-H	CN(Cc1cncnc1)c1nsc(SC2CC([CH]N)C2(C)NN)n1 + hydrogen atom ([H])	89.1
C-H	[CH2]N(Cc1cncnc1)c1nsc(SC2CC(CN)C2(C)NN)n1 + hydrogen atom ([H])	91.9
C-S	CN(Cc1cncnc1)c1n[c]sn1 + CC1(NN)C([S])CC1CN	93.4
C-H	CN(Cc1cncnc1)c1nsc(S[C]2CC(CN)C2(C)NN)n1 + hydrogen atom ([H])	97.7
N-H	CN(Cc1cncnc1)c1nsc(SC2CC(C[NH])C2(C)NN)n1 + hydrogen atom ([H])	98.6
C-H	CN(Cc1cncnc1)c1nsc(SC2C[C](CN)C2(C)NN)n1 + hydrogen atom ([H])	99.6
C-H	CN(Cc1cncnc1)c1nsc(SC2[CH]C(CN)C2(C)NN)n1 + hydrogen atom ([H])	100.0
C-H	[CH2]C1(NN)C(CN)CC1Sc1nc(N(C)Cc2cncnc2)ns1 + hydrogen atom ([H])	102.6
C-N	C[N]Cc1cncnc1 + CC1(NN)C(CN)CC1Sc1n[c]ns1	107.1
C-H	CN(Cc1[c]ncnc1)c1nsc(SC2CC(CN)C2(C)NN)n1 + hydrogen atom ([H])	107.3
C-H	CN(Cc1cn[c]nc1)c1nsc(SC2CC(CN)C2(C)NN)n1 + hydrogen atom ([H])	109.3

CN(Cc1cnncn1)C(C)(C)C:

bond	radicals formed	enthalpy of homolysis (kcal/mol)
C-N	C[N]C(C)(C)C + [CH2]c1cnncn1	67.4
C-N	C[N]Cc1cnncn1 + tert-butyl radical (C[C](C)C)	75.0
C-N	methyl radical ([CH3]) + CC(C)(C)[N]Cc1cnncn1	76.2
C-H	CN([CH]c1cnncn1)C(C)(C)C + hydrogen atom ([H])	76.5
C-C	C[C](C)N(C)Cc1cnncn1 + methyl radical ([CH3])	81.9
C-C	[CH2]N(C)C(C)(C)C + [c]1cnncn1	90.3
C-H	[CH2]N(Cc1cnncn1)C(C)(C)C + hydrogen atom ([H])	91.7
C-H	[CH2]C(C)(C)N(C)Cc1cnncn1 + hydrogen atom ([H])	101.1
C-H	CN(Cc1[c]nncn1)C(C)(C)C + hydrogen atom ([H])	109.4
C-H	CN(Cc1cnn[c]n1)C(C)(C)C + hydrogen atom ([H])	109.7